**Reaction thermochemistry, computed (gas phase, 298.15 K, machine-learned potential, ±3 kJ/mol)**

reaction: type | reaction enthalpy (kJ/mol)
- CC(=O)OC(COC(F)(F)F)S(C)=O + O ⇌ CC(=O)O + CS(=O)C(O)COC(F)(F)F: hydrolysis of the C(=O)-O bond | -9.1
- CC(=O)OC(COc1ccccc1)C(C)=O + [H][H] ⇌ CC(=O)OC(COc1ccccc1)C(C)O: hydrogenation of the C=O bond | -67.3
- CC(=O)OC(COc1ccccc1)C(C)C + C ⇌ CC + CC(C)C(COc1ccccc1)OC=O: exchange of groups with methane | 46.1
- CC(=O)OC(CS(C)=O)C(F)(F)F + O ⇌ CC(=O)O + CS(=O)CC(O)C(F)(F)F: hydrolysis of the C(=O)-O bond | -3.5
- CC(=O)OC(C[SiH3])C(C)C + O ⇌ CC(=O)O + CC(C)C(O)C[SiH3]: hydrolysis of the C(=O)-O bond | 17.5
- CC(=O)OC(C[SiH3])C1CO1 + O ⇌ CC(=O)O + OC(C[SiH3])C1CO1: hydrolysis of the C(=O)-O bond | 7.1